Distorted molecules: computed positions (Å), relaxed positions (Å), forces (eV/Å, ±0.009) and work on the way back, half of force times distance (eV); atoms in the order of the SMILES, hydrogens last

## C[Si](C)(C)[SiH2]OCCCO

28
positions, relaxed positions, forces, work
C -2.36 0.69 -1.06 -2.32 0.68 -1.05 4.18 -3.43 -1.86 0.09
Si -0.60 1.16 -1.60 -0.60 1.20 -1.60 -0.91 -1.43 2.76 -0.03
C 0.05 -0.02 -2.79 0.07 -0.03 -2.83 -3.85 -4.73 -1.74 0.02
C -0.71 2.78 -2.27 -0.67 2.91 -2.37 0.49 5.93 -1.31 0.46
Si 0.85 1.15 0.28 0.79 1.25 0.27 -1.82 4.07 -0.35 0.26
O 0.73 -0.31 0.87 0.79 -0.28 0.90 1.41 -2.60 3.00 0.05
C 1.55 -0.63 2.16 1.55 -0.60 2.07 0.75 2.36 -4.14 0.22
C 1.51 -2.00 2.40 1.43 -2.08 2.37 -3.07 -5.67 -3.14 0.40
C -0.07 -2.65 2.41 -0.01 -2.52 2.56 3.65 6.39 5.22 0.92
O -0.65 -2.61 1.22 -0.73 -2.57 1.34 -5.37 -32.60 13.82 0.39
H -2.36 -0.34 -0.75 -2.30 -0.31 -0.60 0.10 -0.20 0.86 0.06
H -2.91 0.60 -1.92 -2.99 0.65 -1.91 -1.82 0.63 -2.25 0.08
H -2.67 1.32 -0.37 -2.73 1.38 -0.33 -2.01 2.91 3.27 0.21
H -0.64 -0.12 -3.77 -0.56 -0.08 -3.71 1.35 0.47 2.01 0.12
H 0.05 -1.18 -2.43 0.12 -1.03 -2.39 0.19 2.90 -0.54 0.21
H 0.97 0.26 -3.11 1.08 0.24 -3.15 2.98 0.55 -1.03 0.18
H -1.12 3.73 -1.64 -1.06 3.65 -1.67 0.74 -2.54 -1.02 0.14
H 0.26 3.21 -2.66 0.32 3.24 -2.69 -0.30 -0.60 0.83 -0.03
H -1.21 2.87 -3.23 -1.32 2.90 -3.24 -0.72 -0.46 0.18 0.03
H 0.18 2.36 1.30 0.34 2.21 1.31 1.01 -1.71 -1.11 0.20
H 2.23 1.60 0.06 2.20 1.64 -0.04 0.26 -0.10 0.04 -0.01
H 1.15 -0.01 2.87 1.18 -0.01 2.91 -0.98 1.57 1.99 0.03
H 2.61 -0.42 1.96 2.60 -0.32 1.90 -0.51 0.72 -0.03 0.04
H 1.92 -2.49 1.46 1.88 -2.66 1.56 0.00 0.30 1.09 0.03
H 2.11 -2.29 3.21 2.00 -2.28 3.28 0.57 -0.52 1.42 0.02
H -0.10 -3.42 3.12 -0.04 -3.53 2.97 -0.43 -2.33 -0.42 0.15
H -0.42 -1.75 3.38 -0.51 -1.86 3.27 -0.26 -1.84 -2.81 0.27
H -0.56 -1.98 0.93 -0.51 -1.76 0.88 4.36 31.98 -14.73 4.00

Sum of the work: 8.50 eV. Energy above the relaxed shape: 7.73 eV

## C[S@@](=O)/C=C\c1ccccc1

21
positions, relaxed positions, forces, work
C 0.21 1.25 2.47 0.21 1.28 2.44 1.16 5.59 2.99 0.04
S -1.26 0.61 2.38 -1.44 0.59 2.27 -9.87 1.56 -1.05 0.93
O -2.32 1.37 3.31 -2.32 1.34 3.20 3.07 -1.89 -1.25 0.10
C -1.83 1.50 0.74 -1.77 1.27 0.66 13.50 -13.01 -3.43 2.04
C -1.17 0.80 -0.55 -1.28 0.92 -0.54 -6.66 9.08 0.98 0.92
C -0.26 -0.16 -0.99 -0.29 -0.10 -0.89 -5.96 1.74 8.40 0.56
C -0.02 -1.06 -0.09 0.01 -1.20 -0.07 3.10 -7.57 3.52 0.61
C 1.00 -2.01 -0.48 0.97 -2.13 -0.47 -3.01 -4.43 6.32 0.34
C 1.51 -2.13 -1.65 1.65 -1.97 -1.67 7.88 1.40 -8.57 0.75
C 1.46 -0.98 -2.56 1.35 -0.89 -2.50 -9.77 -4.33 14.40 0.77
C 0.43 -0.08 -1.99 0.38 0.03 -2.11 7.23 3.92 -14.78 0.92
H 0.11 2.42 2.59 0.13 2.36 2.36 0.60 -2.19 -0.61 0.14
H 0.44 0.88 3.44 0.58 0.99 3.42 1.45 -0.30 1.19 0.07
H 0.77 0.87 1.72 0.86 0.87 1.66 2.15 -0.80 -2.17 0.16
H -2.54 2.06 0.75 -2.50 2.06 0.75 -8.37 6.74 0.06 -0.17
H -1.51 1.55 -1.47 -1.63 1.51 -1.38 0.67 -1.98 2.14 0.10
H -0.51 -1.37 0.87 -0.52 -1.35 0.86 0.19 1.20 -1.17 0.02
H 1.17 -3.11 0.11 1.19 -2.97 0.17 -0.57 3.47 -0.73 0.22
H 2.54 -2.74 -2.02 2.40 -2.69 -1.97 -3.32 0.57 1.68 0.29
H 1.80 -0.54 -3.25 1.86 -0.77 -3.44 6.03 4.59 -10.63 0.66
H 0.23 1.04 -2.84 0.15 0.86 -2.76 0.50 -3.38 2.73 0.39

Sum of the work: 9.86 eV. Energy above the relaxed shape: 10.67 eV